Computed reaction enthalpies from bond strengths (isolated molecules, 298.15 K, bond dissociation enthalpies in kJ/mol, from a machine-learned potential, ±3 kJ/mol):

O=C(O)CC(=O)Nc1cccc(F)c1 + hydrogen ([H][H]) -> Nc1cccc(F)c1 + O=CCC(=O)O; broken N-C in O=C(O)CC(=O)Nc1cccc(F)c1 367.3, H-H in hydrogen ([H][H]) 435.4; formed N-H in Nc1cccc(F)c1 384.1, C-H in O=CCC(=O)O 377.2; ΔH 802.7 - 761.3 = 41.4 kJ/mol

O=CCC(=O)Nc1cccc(-c2ccccc2)c1 + hydrogen ([H][H]) -> acetaldehyde (CC=O) + O=CNc1cccc(-c2ccccc2)c1; broken C-C in O=CCC(=O)Nc1cccc(-c2ccccc2)c1 338.8, H-H in hydrogen ([H][H]) 435.4; formed C-H in acetaldehyde (CC=O) 398.6, C-H in O=CNc1cccc(-c2ccccc2)c1 392.7; ΔH 774.2 - 791.3 = -17.1 kJ/mol

O=CCC(=O)Nc1cccc(C2CC2)c1 + ammonia (N) -> Nc1cccc(C2CC2)c1 + NC(=O)CC=O; broken C-N in O=CCC(=O)Nc1cccc(C2CC2)c1 470.7, N-H in ammonia (N) 448.6; formed C-N in Nc1cccc(C2CC2)c1 434.5, N-H in NC(=O)CC=O 478.0; ΔH 919.3 - 912.5 = 6.8 kJ/mol

O=Cc1cccc(NC(=O)CBr)c1 + ammonia (N) -> NCBr + O=CNc1cccc(C=O)c1; broken C-C in O=Cc1cccc(NC(=O)CBr)c1 361.5, N-H in ammonia (N) 448.6; formed C-N in NCBr 377.2, C-H in O=CNc1cccc(C=O)c1 394.4; ΔH 810.1 - 771.6 = 38.5 kJ/mol

O=Cc1cccc(NC(=O)CO)c1 + chlorine (ClCl) -> O=Cc1cc(Cl)cc(NC(=O)CO)c1 + hydrogen chloride (Cl); broken C-H in O=Cc1cccc(NC(=O)CO)c1 472.7, Cl-Cl in chlorine (ClCl) 242.0; formed C-Cl in O=Cc1cc(Cl)cc(NC(=O)CO)c1 402.5, H-Cl in hydrogen chloride (Cl) 431.1; ΔH 714.7 - 833.6 = -118.9 kJ/mol